Conformers, computed (gas phase, atoms numbered as in the SMILES, hydrogens last, machine-learned potential, ±0.1 kcal/mol)

CC(=O)C[N@]1C[C@@H]1CC(=O)O:

| conformer | shape | relative energy (kcal/mol) |
| --- | --- | --- |
| 1 | C1-C2-C4-N5 39°; C2-C4-N5-C6 156°; C6-C7-C8-C9 -153°; C7-C8-C9-O10 -7°; C8-C9-O11-H22 -178° | 0.00 |
| 2 | C1-C2-C4-N5 -32°; C2-C4-N5-C6 -95°; C6-C7-C8-C9 -148°; C7-C8-C9-O10 8°; C8-C9-O11-H22 -179° | 1.20 |
| 3 | C1-C2-C4-N5 -55°; C2-C4-N5-C6 -94°; C6-C7-C8-C9 -148°; C7-C8-C9-O10 5°; C8-C9-O11-H22 -179° | 1.48 |
| 4 | C1-C2-C4-N5 -30°; C2-C4-N5-C6 -93°; C6-C7-C8-C9 95°; C7-C8-C9-O10 2°; C8-C9-O11-H22 -180° | 1.87 |
| 5 | C1-C2-C4-N5 21°; C2-C4-N5-C6 -98°; C6-C7-C8-C9 95°; C7-C8-C9-O10 5°; C8-C9-O11-H22 -179° | 2.19 |

O=C[C@H](O)C(=O)CCF:

| conformer | shape | relative energy (kcal/mol) |
| --- | --- | --- |
| 1 | O1-C2-C3-O4 -161°; C2-C3-O4-H12 -117°; C2-C3-C5-O6 116°; C3-C5-C7-C8 152°; C5-C7-C8-F9 -68°; hydrogen bond O4-H···O6 1.99 Å | 0.00 |
| 2 | O1-C2-C3-O4 -167°; C2-C3-O4-H12 -121°; C2-C3-C5-O6 119°; C3-C5-C7-C8 -104°; C5-C7-C8-F9 62°; hydrogen bond O4-H···O6 1.99 Å | 0.02 |
| 3 | O1-C2-C3-O4 -5°; C2-C3-O4-H12 9°; C2-C3-C5-O6 -75°; C3-C5-C7-C8 -63°; C5-C7-C8-F9 -53°; hydrogen bond O4-H···O1 2.03 Å | 0.11 |
| 4 | O1-C2-C3-O4 -4°; C2-C3-O4-H12 3°; C2-C3-C5-O6 -75°; C3-C5-C7-C8 -110°; C5-C7-C8-F9 59°; hydrogen bond O4-H···O1 2.02 Å | 0.31 |
| 5 | O1-C2-C3-O4 -170°; C2-C3-O4-H12 -117°; C2-C3-C5-O6 115°; C3-C5-C7-C8 176°; C5-C7-C8-F9 179°; hydrogen bond O4-H···O6 1.99 Å | 0.31 |

CS(=O)(=O)c1cnsc1S(=O)(=O)CS:

| conformer | shape | relative energy (kcal/mol) |
| --- | --- | --- |
| 1 | C1-S2-C5-C6 106°; S8-C9-S10-O11 -5°; C9-S10-C13-S14 -59°; S10-C13-S14-H21 -62° | 0.00 |
| 2 | C1-S2-C5-C6 -107°; S8-C9-S10-O11 136°; C9-S10-C13-S14 175°; S10-C13-S14-H21 -66° | 1.63 |
| 3 | C1-S2-C5-C6 -106°; S8-C9-S10-O11 8°; C9-S10-C13-S14 -177°; S10-C13-S14-H21 73° | 1.73 |